## Bond strengths, calculated (gas phase, 298.15 K, ±2 kJ/mol)

### NCC1CCC(=O)C(S)C1

bond: radicals formed, bond dissociation enthalpy (kJ/mol)
C-S: NCC1C[CH]C(=O)CC1 + sulfanyl radical ([SH]), 276
C-H: NCC1CCC(=O)[C](S)C1 + hydrogen atom ([H]), 334
C-C: [CH2]N + O=C1CC[CH]CC1S, 343
C-N: amino radical ([NH2]) + [CH2]C1CCC(=O)C(S)C1, 360
S-H: NCC1CCC(=O)C([S])C1 + hydrogen atom ([H]), 368
C-H: NCC1C[CH]C(=O)C(S)C1 + hydrogen atom ([H]), 384
C-H: N[CH]C1CCC(=O)C(S)C1 + hydrogen atom ([H]), 386
C-H: NC[C]1CCC(=O)C(S)C1 + hydrogen atom ([H]), 409
C-H: NCC1[CH]C(S)C(=O)CC1 + hydrogen atom ([H]), 412
C-H: NCC1[CH]CC(=O)C(S)C1 + hydrogen atom ([H]), 414
N-H: [NH]CC1CCC(=O)C(S)C1 + hydrogen atom ([H]), 417

### NCC1CCC(=O)CC1

C-C: [CH2]N + O=C1CC[CH]CC1, 343
C-N: amino radical ([NH2]) + [CH2]C1CCC(=O)CC1, 359
C-H: NCC1C[CH]C(=O)CC1 + hydrogen atom ([H]), 382
C-H: N[CH]C1CCC(=O)CC1 + hydrogen atom ([H]), 386
C-H: NC[C]1CCC(=O)CC1 + hydrogen atom ([H]), 410
C-H: NCC1[CH]CC(=O)CC1 + hydrogen atom ([H]), 414
N-H: [NH]CC1CCC(=O)CC1 + hydrogen atom ([H]), 415